Calculated bond lengths and angles (isolated molecules, atoms numbered as in the SMILES, hydrogens last):

**C=C/C=C(/C(=O)C(C)C)c1ccc(F)cc1**

| bond | length (Å) |
| --- | --- |
| C1=C2 | 1.340 |
| C2-C3 | 1.449 |
| C3=C4 | 1.350 |
| C4-C5 | 1.505 |
| C5=O6 | 1.216 |
| C5-C7 | 1.518 |
| C7-C8 | 1.519 |
| C7-C9 | 1.533 |
| C4-C10 | 1.483 |
| C10:C11 | 1.398 |
| C11:C12 | 1.389 |
| C12:C13 | 1.383 |
| C13-F14 | 1.342 |
| C13:C15 | 1.382 |
| C15:C16 | 1.391 |
| C16:C10 | 1.396 |
| C1-H17 | 1.080 |
| C1-H18 | 1.082 |
| C2-H19 | 1.083 |
| C3-H20 | 1.085 |
| C7-H21 | 1.092 |
| C8-H22 | 1.088 |
| C8-H23 | 1.088 |
| C8-H24 | 1.090 |
| C9-H25 | 1.089 |
| C9-H26 | 1.089 |
| C9-H27 | 1.090 |
| C11-H28 | 1.082 |
| C12-H29 | 1.080 |
| C15-H30 | 1.080 |
| C16-H31 | 1.082 |

| angle | value (degrees) |
| --- | --- |
| C1-C2-C3 | 122.1 |
| C2-C3-C4 | 126.0 |
| C3-C4-C5 | 117.0 |
| C3-C4-C10 | 122.7 |
| C5-C4-C10 | 120.3 |
| C4-C5-O6 | 120.5 |
| C4-C5-C7 | 118.2 |
| O6-C5-C7 | 121.2 |
| C5-C7-C8 | 111.2 |
| C5-C7-C9 | 108.1 |
| C8-C7-C9 | 111.3 |
| C4-C10-C11 | 120.5 |
| C4-C10-C16 | 120.9 |
| C11-C10-C16 | 118.5 |

**CC(=O)OCOC(=O)NCc1ccccc1**

| bond | length (Å) |
| --- | --- |
| C1-C2 | 1.498 |
| C2=O3 | 1.204 |
| C2-O4 | 1.347 |
| O4-C5 | 1.426 |
| C5-O6 | 1.396 |
| O6-C7 | 1.368 |
| C7=O8 | 1.207 |
| C7-N9 | 1.350 |
| N9-C10 | 1.452 |
| C10-C11 | 1.508 |
| C11:C12 | 1.397 |
| C12:C13 | 1.388 |
| C13:C14 | 1.393 |
| C14:C15 | 1.388 |
| C15:C16 | 1.393 |
| C16:C11 | 1.391 |
| C1-H17 | 1.088 |
| C1-H18 | 1.084 |
| C1-H19 | 1.087 |
| C5-H20 | 1.085 |
| C5-H21 | 1.084 |
| N9-H22 | 1.005 |
| C10-H23 | 1.088 |
| C10-H24 | 1.089 |
| C12-H25 | 1.082 |
| C13-H26 | 1.081 |
| C14-H27 | 1.081 |
| C15-H28 | 1.081 |
| C16-H29 | 1.083 |

| angle | value (degrees) |
| --- | --- |
| C1-C2-O3 | 126.0 |
| C1-C2-O4 | 111.1 |
| O3-C2-O4 | 122.9 |
| C2-O4-C5 | 114.2 |
| O4-C5-O6 | 106.4 |
| C5-O6-C7 | 114.5 |
| O6-C7-O8 | 124.1 |
| O6-C7-N9 | 109.4 |
| O8-C7-N9 | 126.5 |
| C7-N9-C10 | 120.9 |
| N9-C10-C11 | 113.0 |
| C10-C11-C12 | 120.1 |
| C10-C11-C16 | 120.7 |
| C12-C11-C16 | 119.2 |